A relaxed molecule, calculated positions (Å). Atoms in the order of the SMILES, hydrogens last

22
C9H11FO
O 2.582 -1.716 -0.717
C 1.331 -2.162 -1.209
C 0.244 -2.136 -0.139
C 0.000 -0.738 0.356
C 0.623 -0.266 1.509
C 0.445 1.053 1.920
C -0.358 1.910 1.182
C -0.993 1.448 0.028
C -1.879 2.390 -0.736
F -2.305 1.823 -1.924
C -0.809 0.135 -0.379
H 2.463 -0.822 -0.386
H 1.492 -3.181 -1.555
H 1.015 -1.558 -2.066
H -0.673 -2.549 -0.563
H 0.553 -2.776 0.688
H 1.247 -0.934 2.087
H 0.935 1.409 2.816
H -0.493 2.936 1.502
H -2.768 2.639 -0.158
H -1.348 3.309 -0.981
H -1.303 -0.215 -1.275

Bonds of each atom but hydrogen, with their lengths:
O1: C2 1.416, H12 0.961
C2: O1 1.416, C3 1.525, H13 1.088, H14 1.095
C3: C2 1.525, C4 1.503, H15 1.091, H16 1.090
C4: C3 1.503, C5 1.393, C11 1.399
C5: C4 1.393, C6 1.393, H17 1.082
C6: C5 1.393, C7 1.387, H18 1.082
C7: C6 1.387, C8 1.396, H19 1.083
C8: C7 1.396, C9 1.502, C11 1.387
C9: C8 1.502, F10 1.384, H20 1.089, H21 1.089
F10: C9 1.384
C11: C4 1.399, C8 1.387, H22 1.081

Aromatic bonds: C4:C5, C4:C11, C5:C6, C6:C7, C7:C8, C8:C11

SMILES: OCCc1cccc(CF)c1